Calculated proton affinities of CSCNS(=O)(=O)CC(C)=O (gas phase, 298.15 K, ±2 kJ/mol)

ion formed,atom,proton affinity (kJ/mol)
CSCNS(=O)(=O)CC(C)=[OH+],O,846.2
C[SH+]CNS(=O)(=O)CC(C)=O,S,841.1
CSCNS(=O)(=[OH+])CC(C)=O,O,835.7